# Calculated electron affinities of radicals (gas phase, 298.15 K, machine-learned potential, ±2 kJ/mol)

radical: anion | electron affinity (kJ/mol)
[NH]C(=O)c1cccc(C(=O)NCBr)c1: [NH-]C(=O)c1cccc(C(=O)NCBr)c1 | 336
[NH]C(=O)c1cccc(C(=O)NCC2CC2)c1: [NH-]C(=O)c1cccc(C(=O)NCC2CC2)c1 | 319
NC(=O)c1cccc(C(=O)[N]CC2CC2)c1: NC(=O)c1cccc(C(=O)[N-]CC2CC2)c1 | 311
[NH]C(=O)c1cccc(C(=O)NCO)c1: [NH-]C(=O)c1cccc(C(=O)NCO)c1 | 329
NC(=O)c1cccc(C(=O)[N]CO)c1: NC(=O)c1cccc(C(=O)[N-]CO)c1 | 340
NC(=O)c1cccc(C(=O)NC[O])c1: NC(=O)c1cccc(C(=O)NC[O-])c1 | 322
NCC[N]C(=O)c1cccc(C(=O)O)c1: NCC[N-]C(=O)c1cccc(C(=O)O)c1 | 310
NCCNC(=O)c1cccc(C([O])=O)c1: NCCNC(=O)c1cccc(C(=O)[O-])c1 | 370